Conformers (computed, isolated molecules, atoms numbered as in the SMILES, hydrogens last, from a machine-learned potential, ±0.1 kcal/mol)

**C=C[C@@H](F)N/C=C\CCO**

conformer: shape | energy above the lowest (kcal/mol)
1: C1-C2-C3-F4 -1°; C2-C3-N5-C6 170°; C3-N5-C6-C7 149°; C6-C7-C8-C9 88°; C7-C8-C9-O10 -63° | 0.00
2: C1-C2-C3-F4 -145°; C2-C3-N5-C6 -61°; C3-N5-C6-C7 -173°; C6-C7-C8-C9 83°; C7-C8-C9-O10 -72°; hydrogen bond N5-H···O10 2.05 Å | 1.22
3: C1-C2-C3-F4 -150°; C2-C3-N5-C6 -63°; C3-N5-C6-C7 -147°; C6-C7-C8-C9 -88°; C7-C8-C9-O10 63° | 1.54
4: C1-C2-C3-F4 -1°; C2-C3-N5-C6 169°; C3-N5-C6-C7 164°; C6-C7-C8-C9 18°; C7-C8-C9-O10 -72°; hydrogen bond N5-H···O10 1.90 Å | 1.99
5: C1-C2-C3-F4 -3°; C2-C3-N5-C6 171°; C3-N5-C6-C7 154°; C6-C7-C8-C9 87°; C7-C8-C9-O10 -179° | 2.31

**CC(C)(C)[C@@H](CC=O)COc1ccccc1**

1: C1-C2-C5-C6 73°; C2-C5-C6-C7 -157°; C5-C6-C7-O8 3°; C2-C5-C9-O10 -64°; C5-C9-O10-C11 -179° | 0.00
2: C1-C2-C5-C6 -174°; C2-C5-C6-C7 -160°; C5-C6-C7-O8 -145°; C2-C5-C9-O10 178°; C5-C9-O10-C11 171° | 0.90
3: C1-C2-C5-C6 49°; C2-C5-C6-C7 -85°; C5-C6-C7-O8 138°; C2-C5-C9-O10 166°; C5-C9-O10-C11 178° | 1.19
4: C1-C2-C5-C6 54°; C2-C5-C6-C7 -94°; C5-C6-C7-O8 -11°; C2-C5-C9-O10 -76°; C5-C9-O10-C11 179° | 1.42
5: C1-C2-C5-C6 52°; C2-C5-C6-C7 179°; C5-C6-C7-O8 92°; C2-C5-C9-O10 -81°; C5-C9-O10-C11 180° | 2.06

**CC(=O)N[C@@H]1NC[C@H](Nc2nnc3c(n2)CCS3)[C@@H]2CCC[C@@H]12**

1: C1-C2-N4-C5 178°; C2-N4-C5-N6 -68°; C7-C8-N9-C10 146°; C8-N9-C10-N11 4°; N4 on C5 equatorial; N9 on C8 axial; C20 on C19 equatorial; C22 on C23 equatorial | 0.00
2: C1-C2-N4-C5 178°; C2-N4-C5-N6 -68°; C7-C8-N9-C10 147°; C8-N9-C10-N11 2°; N4 on C5 equatorial; N9 on C8 axial; C20 on C19 equatorial; C22 on C23 equatorial | 0.00
3: C1-C2-N4-C5 -9°; C2-N4-C5-N6 -98°; C7-C8-N9-C10 146°; C8-N9-C10-N11 2°; N4 on C5 equatorial; N9 on C8 axial; C20 on C19 equatorial; C22 on C23 equatorial | 3.39
4: C1-C2-N4-C5 -9°; C2-N4-C5-N6 -95°; C7-C8-N9-C10 151°; C8-N9-C10-N11 175°; N4 on C5 equatorial; N9 on C8 axial; C20 on C19 equatorial; C22 on C23 equatorial | 4.30
5: C1-C2-N4-C5 6°; C2-N4-C5-N6 -130°; C7-C8-N9-C10 77°; C8-N9-C10-N11 16°; N4 on C5 equatorial; N9 on C8 axial; C20 on C19 equatorial; C22 on C23 equatorial | 4.70

**CC(=O)N[C@@H]1NC[C@H](Nc2nnc3c(n2)CCS3)[C@H]2CCC[C@@H]12**

1: C1-C2-N4-C5 173°; C2-N4-C5-N6 -131°; C7-C8-N9-C10 81°; C8-N9-C10-N11 -9° | 0.00
2: C1-C2-N4-C5 172°; C2-N4-C5-N6 -135°; C7-C8-N9-C10 79°; C8-N9-C10-N11 -8° | 0.07
3: C1-C2-N4-C5 174°; C2-N4-C5-N6 -71°; C7-C8-N9-C10 78°; C8-N9-C10-N11 -164° | 1.75
4: C1-C2-N4-C5 176°; C2-N4-C5-N6 -159°; C7-C8-N9-C10 173°; C8-N9-C10-N11 -12° | 2.44
5: C1-C2-N4-C5 175°; C2-N4-C5-N6 -134°; C7-C8-N9-C10 -64°; C8-N9-C10-N11 8° | 2.79